Geometry and vibrations of C=C[C@H](OC/C=C\[S@@](C)=O)C1CC1, C10H16O2S (computed, isolated molecules, Å, at the energy minimum)

Harmonic vibrations (cm^-1): 19, 29, 54, 66, 81, 107, 148, 176, 198, 219, 242, 275, 304, 323, 362, 400, 418, 456, 466, 513, 626, 677, 692, 698, 738, 778, 833, 881, 918, 941, 948, 960, 964, 978, 997, 1003, 1014, 1015, 1050, 1067, 1073, 1099, 1124, 1133, 1158, 1200, 1222, 1225, 1248, 1297, 1306, 1324, 1330, 1350, 1363, 1406, 1439, 1454, 1471, 1472, 1476, 1514, 1520, 1668, 1691, 2992, 3045, 3058, 3126, 3138, 3140, 3141, 3146, 3153, 3153, 3157, 3160, 3167, 3228, 3237, 3241
Zero-point energy: 636.9 kJ/mol
Entropy at 298.15 K (vibrations below 60 cm^-1 counted as 60): 514.8 J/(mol K)
Rotational constants (GHz): 1.124, 0.393, 0.361

29
C=C[C@H](OC/C=C\[S@@](C)=O)C1CC1 C10H16O2S
C 2.20 -1.69 -0.54
C 1.14 -2.14 0.12
C -0.19 -1.45 0.12
O -0.45 -0.92 1.43
C 0.19 0.32 1.65
C -0.70 1.42 1.15
C -0.45 2.40 0.28
S 1.01 2.67 -0.69
C 1.50 4.19 0.15
O 2.05 1.66 -0.37
C -1.32 -2.37 -0.22
C -1.63 -2.59 -1.68
C -2.57 -1.78 -0.82
H 2.17 -0.77 -1.10
H 3.14 -2.23 -0.51
H 1.19 -3.05 0.71
H -0.17 -0.62 -0.60
H 0.30 0.43 2.73
H 1.18 0.35 1.19
H -1.71 1.38 1.55
H -1.23 3.11 0.01
H 0.71 4.93 0.06
H 2.40 4.55 -0.35
H 1.71 3.96 1.19
H -1.44 -3.21 0.45
H -1.02 -2.07 -2.40
H -1.94 -3.58 -1.98
H -3.51 -2.22 -0.55
H -2.58 -0.71 -0.97